Relaxed molecules, calculated positions (pm). Atoms in the order of the SMILES, hydrogens last

CC(C)(C)/C=C/P:

20
CC(C)(C)/C=C/P
C 117.8 -57.5 114.1
C 5.1 30.2 61.4
C -112.9 25.9 158.9
C 54.5 174.7 49.5
C -44.0 -13.9 -74.1
C -0.7 -118.2 -145.4
P -74.0 -175.8 -301.2
H 204.0 -55.8 47.4
H 85.4 -161.0 125.9
H 150.2 -21.2 211.7
H -82.4 63.0 256.9
H -149.6 -76.1 170.7
H -195.3 87.8 123.3
H 85.2 212.5 147.2
H 139.6 181.2 -18.3
H -24.3 239.9 11.3
H -123.6 47.9 -115.4
H 77.9 -181.6 -105.6
H 33.5 -143.2 -387.2
H -146.9 -58.6 -331.0

CO[C@@H]1C(=O)N[C@@H]1c1ccncc1:

23
CO[C@@H]1C(=O)N[C@@H]1c1ccncc1
C 84.2 -233.9 180.4
O 38.0 -117.7 112.8
C -68.5 -146.3 28.8
C -34.9 -212.8 -107.1
O 15.3 -315.9 -143.1
N -85.5 -104.9 -174.2
C -116.8 -24.5 -56.2
C -38.6 102.4 -39.7
C -93.2 209.0 30.6
C -17.9 324.5 47.4
N 105.5 340.2 -1.1
C 156.9 237.1 -68.6
C 90.0 117.4 -90.4
H 4.5 -276.6 241.9
H 166.0 -202.1 244.1
H 119.1 -309.0 109.5
H -149.8 -197.3 81.6
H -94.4 -85.6 -272.7
H -223.3 -4.3 -45.1
H -193.1 203.0 71.7
H -58.6 408.8 101.8
H 257.1 251.0 -107.1
H 137.8 37.6 -145.3